Enthalpies of homolysis of C=CCOC(=O)NCN (calculated, gas phase, 298.15 K, ±0.02 eV)

bond	radicals formed	enthalpy of homolysis (eV)
C-H	[CH]=CCOC(=O)NCN + [H] (hydrogen atom)	4.864
C-H	C=[C]COC(=O)NCN + [H] (hydrogen atom)	4.753
N-H	C=CCOC(=O)[N]CN + [H] (hydrogen atom)	4.708
N-H	C=CCOC(=O)NC[NH] + [H] (hydrogen atom)	4.428
C-N	C=CCO[C]=O + [NH]CN	4.417
C-O	C=CC[O] + NCN[C]=O	4.310
C-C	[CH]=C (vinyl radical) + [CH2]OC(=O)NCN	4.295
C-N	C=CCOC([NH])=O + [CH2]N	4.025
C-H	C=CCOC(=O)N[CH]N + [H] (hydrogen atom)	4.007
C-N	[CH2]NC(=O)OCC=C + [NH2] (amino radical)	3.619
C-H	C=C[CH]OC(=O)NCN + [H] (hydrogen atom)	3.581
C-O	[CH2]C=C (allyl radical) + NCNC([O])=O	3.216